Conformers, calculated (gas phase, atoms numbered as in the SMILES, hydrogens last, ±0.1 kcal/mol)

**CC(=O)CCOC(=O)CN(C)C**

conformer	shape	relative energy (kcal/mol)
1	C1-C2-C4-C5 161°; C2-C4-C5-O6 -69°; C4-C5-O6-C7 175°; C5-O6-C7-O8 3°; O6-C7-C9-N10 -176°	0.00
2	C1-C2-C4-C5 157°; C2-C4-C5-O6 -68°; C4-C5-O6-C7 -81°; C5-O6-C7-O8 1°; O6-C7-C9-N10 -175°	0.06
3	C1-C2-C4-C5 176°; C2-C4-C5-O6 176°; C4-C5-O6-C7 79°; C5-O6-C7-O8 -1°; O6-C7-C9-N10 -180°	0.28
4	C1-C2-C4-C5 163°; C2-C4-C5-O6 -67°; C4-C5-O6-C7 -79°; C5-O6-C7-O8 0°; O6-C7-C9-N10 -95°	0.41
5	C1-C2-C4-C5 -179°; C2-C4-C5-O6 -179°; C4-C5-O6-C7 180°; C5-O6-C7-O8 0°; O6-C7-C9-N10 179°	0.96

**CC(=O)CCOC(=O)COC(F)(F)F**

conformer	shape	relative energy (kcal/mol)
1	C1-C2-C4-C5 -159°; C2-C4-C5-O6 69°; C4-C5-O6-C7 81°; C5-O6-C7-O8 5°; O6-C7-C9-O10 27°	0.00
2	C1-C2-C4-C5 -175°; C2-C4-C5-O6 -175°; C4-C5-O6-C7 -78°; C5-O6-C7-O8 1°; O6-C7-C9-O10 -172°	0.08
3	C1-C2-C4-C5 164°; C2-C4-C5-O6 -67°; C4-C5-O6-C7 -79°; C5-O6-C7-O8 1°; O6-C7-C9-O10 -173°	0.10
4	C1-C2-C4-C5 179°; C2-C4-C5-O6 -173°; C4-C5-O6-C7 -79°; C5-O6-C7-O8 -3°; O6-C7-C9-O10 -24°	0.11
5	C1-C2-C4-C5 -163°; C2-C4-C5-O6 68°; C4-C5-O6-C7 80°; C5-O6-C7-O8 -1°; O6-C7-C9-O10 -179°	0.39

**CC(=O)COC(=O)CB(O)O**

conformer	shape	relative energy (kcal/mol)
1	C1-C2-C4-O5 -172°; C2-C4-O5-C6 72°; C4-O5-C6-O7 7°; O5-C6-C8-B9 77°; C6-C8-B9-O10 173°; hydrogen bond O11-H···O3 1.86 Å	0.00
2	C1-C2-C4-O5 173°; C2-C4-O5-C6 -71°; C4-O5-C6-O7 -7°; O5-C6-C8-B9 -142°; C6-C8-B9-O10 -22°; hydrogen bond O10-H···O7 1.96 Å	2.31
3	C1-C2-C4-O5 -172°; C2-C4-O5-C6 72°; C4-O5-C6-O7 7°; O5-C6-C8-B9 78°; C6-C8-B9-O10 172°; hydrogen bond O11-H···O3 1.88 Å	3.07

**CC(=O)COC(=O)CBr**

conformer	shape	relative energy (kcal/mol)
1	C1-C2-C4-O5 -172°; C2-C4-O5-C6 72°; C4-O5-C6-O7 5°; O5-C6-C8-Br9 -77°	0.00
2	C1-C2-C4-O5 2°; C2-C4-O5-C6 -83°; C4-O5-C6-O7 0°; O5-C6-C8-Br9 -80°	0.26
3	C1-C2-C4-O5 174°; C2-C4-O5-C6 -71°; C4-O5-C6-O7 -6°; O5-C6-C8-Br9 -73°	1.01
4	C1-C2-C4-O5 -4°; C2-C4-O5-C6 -81°; C4-O5-C6-O7 5°; O5-C6-C8-Br9 78°	1.03

**CC(=O)COC(=O)CC(=O)N=[N+]=[N-]**

conformer	shape	relative energy (kcal/mol)
1	C1-C2-C4-O5 -172°; C2-C4-O5-C6 73°; C4-O5-C6-O7 3°; O5-C6-C8-C9 -77°; C6-C8-C9-O10 -5°	0.00
2	C1-C2-C4-O5 172°; C2-C4-O5-C6 -71°; C4-O5-C6-O7 -7°; O5-C6-C8-C9 172°; C6-C8-C9-O10 -93°	0.14
3	C1-C2-C4-O5 -7°; C2-C4-O5-C6 -80°; C4-O5-C6-O7 3°; O5-C6-C8-C9 -81°; C6-C8-C9-O10 -8°	0.16
4	C1-C2-C4-O5 10°; C2-C4-O5-C6 -87°; C4-O5-C6-O7 3°; O5-C6-C8-C9 -78°; C6-C8-C9-O10 -6°	0.19
5	C1-C2-C4-O5 174°; C2-C4-O5-C6 -72°; C4-O5-C6-O7 -6°; O5-C6-C8-C9 50°; C6-C8-C9-O10 -129°	0.29

**CC(=O)COC(=O)CC(F)(F)F**

conformer	shape	relative energy (kcal/mol)
1	C1-C2-C4-O5 173°; C2-C4-O5-C6 -71°; C4-O5-C6-O7 -8°; O5-C6-C8-C9 165°; C6-C8-C9-F10 -176°	0.00
2	C1-C2-C4-O5 -174°; C2-C4-O5-C6 72°; C4-O5-C6-O7 6°; O5-C6-C8-C9 -59°; C6-C8-C9-F10 -168°	0.18
3	C1-C2-C4-O5 -174°; C2-C4-O5-C6 73°; C4-O5-C6-O7 5°; O5-C6-C8-C9 -90°; C6-C8-C9-F10 -178°	0.21
4	C1-C2-C4-O5 1°; C2-C4-O5-C6 81°; C4-O5-C6-O7 0°; O5-C6-C8-C9 82°; C6-C8-C9-F10 55°	0.58
5	C1-C2-C4-O5 176°; C2-C4-O5-C6 -72°; C4-O5-C6-O7 -8°; O5-C6-C8-C9 -81°; C6-C8-C9-F10 -175°	0.94